Bond strengths, computed (gas phase, 298.15 K, from a machine-learned potential, ±0.6 kcal/mol)

CCC(C)CCCO

{"bond": "C-C", "radicals_formed": "[CH2]CC(C)CC + [CH2]O", "bond_dissociation_enthalpy_kcal_per_mol": 86.0}
{"bond": "C-C", "radicals_formed": "ethyl radical ([CH2]C) + C[CH]CCCO", "bond_dissociation_enthalpy_kcal_per_mol": 86.2}
{"bond": "C-C", "radicals_formed": "C[CH]CC + [CH2]CCO", "bond_dissociation_enthalpy_kcal_per_mol": 86.7}
{"bond": "C-C", "radicals_formed": "CC[CH]CCCO + methyl radical ([CH3])", "bond_dissociation_enthalpy_kcal_per_mol": 87.7}
{"bond": "C-C", "radicals_formed": "[CH2]C(C)CC + [CH2]CO", "bond_dissociation_enthalpy_kcal_per_mol": 88.7}
{"bond": "C-C", "radicals_formed": "methyl radical ([CH3]) + [CH2]C(C)CCCO", "bond_dissociation_enthalpy_kcal_per_mol": 88.9}
{"bond": "C-O", "radicals_formed": "[CH2]CCC(C)CC + hydroxyl radical ([OH])", "bond_dissociation_enthalpy_kcal_per_mol": 94.1}
{"bond": "C-H", "radicals_formed": "CCC(C)CC[CH]O + hydrogen atom ([H])", "bond_dissociation_enthalpy_kcal_per_mol": 95.0}
{"bond": "C-H", "radicals_formed": "CC[C](C)CCCO + hydrogen atom ([H])", "bond_dissociation_enthalpy_kcal_per_mol": 96.9}
{"bond": "C-H", "radicals_formed": "CCC(C)[CH]CCO + hydrogen atom ([H])", "bond_dissociation_enthalpy_kcal_per_mol": 98.1}
{"bond": "C-H", "radicals_formed": "CCC(C)C[CH]CO + hydrogen atom ([H])", "bond_dissociation_enthalpy_kcal_per_mol": 98.6}
{"bond": "C-H", "radicals_formed": "C[CH]C(C)CCCO + hydrogen atom ([H])", "bond_dissociation_enthalpy_kcal_per_mol": 98.7}
{"bond": "C-H", "radicals_formed": "[CH2]CC(C)CCCO + hydrogen atom ([H])", "bond_dissociation_enthalpy_kcal_per_mol": 100.8}
{"bond": "C-H", "radicals_formed": "[CH2]C(CC)CCCO + hydrogen atom ([H])", "bond_dissociation_enthalpy_kcal_per_mol": 101.1}
{"bond": "O-H", "radicals_formed": "CCC(C)CCC[O] + hydrogen atom ([H])", "bond_dissociation_enthalpy_kcal_per_mol": 104.8}

C#Cc1nnc(CC2CCCc3ncncc32)nc1OC

{"bond": "C-C", "radicals_formed": "C#Cc1nnc([CH2])nc1OC + [CH]1CCCc2ncncc21", "bond_dissociation_enthalpy_kcal_per_mol": 66.6}
{"bond": "C-O", "radicals_formed": "C#Cc1nnc(CC2CCCc3ncncc32)nc1[O] + methyl radical ([CH3])", "bond_dissociation_enthalpy_kcal_per_mol": 76.7}
{"bond": "C-H", "radicals_formed": "C#Cc1nnc(C[C]2CCCc3ncncc32)nc1OC + hydrogen atom ([H])", "bond_dissociation_enthalpy_kcal_per_mol": 84.8}
{"bond": "C-H", "radicals_formed": "C#Cc1nnc(CC2CC[CH]c3ncncc32)nc1OC + hydrogen atom ([H])", "bond_dissociation_enthalpy_kcal_per_mol": 86.7}
{"bond": "C-H", "radicals_formed": "C#Cc1nnc([CH]C2CCCc3ncncc32)nc1OC + hydrogen atom ([H])", "bond_dissociation_enthalpy_kcal_per_mol": 89.2}
{"bond": "C-H", "radicals_formed": "C#Cc1nnc(CC2[CH]CCc3ncncc32)nc1OC + hydrogen atom ([H])", "bond_dissociation_enthalpy_kcal_per_mol": 97.7}
{"bond": "C-H", "radicals_formed": "C#Cc1nnc(CC2C[CH]Cc3ncncc32)nc1OC + hydrogen atom ([H])", "bond_dissociation_enthalpy_kcal_per_mol": 98.6}
{"bond": "C-H", "radicals_formed": "C#Cc1nnc(CC2CCCc3ncncc32)nc1O[CH2] + hydrogen atom ([H])", "bond_dissociation_enthalpy_kcal_per_mol": 100.0}
{"bond": "C-C", "radicals_formed": "C#Cc1nn[c]nc1OC + [CH2]C1CCCc2ncncc21", "bond_dissociation_enthalpy_kcal_per_mol": 105.4}
{"bond": "C-O", "radicals_formed": "C#Cc1[c]nc(CC2CCCc3ncncc32)nn1 + methoxy radical (C[O])", "bond_dissociation_enthalpy_kcal_per_mol": 105.4}
{"bond": "C-H", "radicals_formed": "C#Cc1nnc(CC2CCCc3ncn[c]c32)nc1OC + hydrogen atom ([H])", "bond_dissociation_enthalpy_kcal_per_mol": 105.7}
{"bond": "C-H", "radicals_formed": "C#Cc1nnc(CC2CCCc3n[c]ncc32)nc1OC + hydrogen atom ([H])", "bond_dissociation_enthalpy_kcal_per_mol": 108.5}
{"bond": "C-C", "radicals_formed": "[C]#C + COc1[c]nnc(CC2CCCc3ncncc32)n1", "bond_dissociation_enthalpy_kcal_per_mol": 133.5}
{"bond": "C-H", "radicals_formed": "[C]#Cc1nnc(CC2CCCc3ncncc32)nc1OC + hydrogen atom ([H])", "bond_dissociation_enthalpy_kcal_per_mol": 133.8}